# Computed conformers of C=C(/C=C\C1CC1)C(C)C (isolated molecules, atoms numbered as in the SMILES, hydrogens last, ±0.4 kJ/mol)

conformer: shape | relative energy (kJ/mol)
1: C1-C2-C3-C4 -48°; C3-C4-C5-C6 -154°; C1-C2-C8-C9 121° | 0.0
2: C1-C2-C3-C4 45°; C3-C4-C5-C6 156°; C1-C2-C8-C9 -18° | 2.6
3: C1-C2-C3-C4 -175°; C3-C4-C5-C6 -144°; C1-C2-C8-C9 -109° | 3.8
4: C1-C2-C3-C4 38°; C3-C4-C5-C6 49°; C1-C2-C8-C9 -124° | 8.8